Bond lengths and angles (computed, gas phase, atoms numbered as in the SMILES, hydrogens last):

C[Si](C)(C)[C@@]12C[C@@H](OC(F)(F)F)CC[C@H]1CC[C@@H](F)CCO2:

bond,length (Å)
C1-Si2,1.869
Si2-C3,1.872
Si2-C4,1.872
Si2-C5,1.950
C5-C6,1.537
C6-C7,1.519
C7-O8,1.458
O8-C9,1.331
C9-F10,1.323
C9-F11,1.341
C9-F12,1.341
C7-C13,1.517
C13-C14,1.524
C14-C15,1.528
C15-C16,1.534
C16-C17,1.525
C17-C18,1.522
C18-F19,1.402
C18-C20,1.522
C20-C21,1.533
C21-O22,1.421
C15-C5,1.533
O22-C5,1.450
C1-H23,1.091
C1-H24,1.089
C1-H25,1.092
C3-H26,1.093
C3-H27,1.088
C3-H28,1.090
C4-H29,1.093
C4-H30,1.087
C4-H31,1.091
C6-H32,1.089
C6-H33,1.095
C7-H34,1.090
C13-H35,1.090
C13-H36,1.094
C14-H37,1.090
C14-H38,1.092
C15-H39,1.097
C16-H40,1.088
C16-H41,1.092
C17-H42,1.092
C17-H43,1.091
C18-H44,1.093
C20-H45,1.091
C20-H46,1.092
C21-H47,1.094
C21-H48,1.090

angle,value (degrees)
C1-Si2-C3,106.8
C1-Si2-C4,110.5
C1-Si2-C5,107.3
C3-Si2-C4,105.9
C3-Si2-C5,110.1
C4-Si2-C5,116.0
Si2-C5-C6,113.7
Si2-C5-C15,117.6
Si2-C5-O22,97.9
C6-C5-C15,108.2
C6-C5-O22,108.3
C15-C5-O22,110.5
C5-C6-C7,114.6
C6-C7-O8,107.9

C[Si](C)(C)[C@@]12C[C@H](OC(F)(F)F)CC[C@@H]1CC[C@@H](F)CCO2:

bond,length (Å)
C1-Si2,1.876
Si2-C3,1.874
Si2-C4,1.868
Si2-C5,1.942
C5-C6,1.536
C6-C7,1.516
C7-O8,1.455
O8-C9,1.330
C9-F10,1.321
C9-F11,1.344
C9-F12,1.343
C7-C13,1.512
C13-C14,1.525
C14-C15,1.533
C15-C16,1.542
C16-C17,1.524
C17-C18,1.520
C18-F19,1.407
C18-C20,1.522
C20-C21,1.527
C21-O22,1.418
C15-C5,1.545
O22-C5,1.446
C1-H23,1.091
C1-H24,1.090
C1-H25,1.093
C3-H26,1.092
C3-H27,1.090
C3-H28,1.092
C4-H29,1.089
C4-H30,1.091
C4-H31,1.091
C6-H32,1.092
C6-H33,1.093
C7-H34,1.087
C13-H35,1.092
C13-H36,1.090
C14-H37,1.091
C14-H38,1.095
C15-H39,1.091
C16-H40,1.090
C16-H41,1.091
C17-H42,1.093
C17-H43,1.093
C18-H44,1.091
C20-H45,1.092
C20-H46,1.092
C21-H47,1.091
C21-H48,1.090

angle,value (degrees)
C1-Si2-C3,106.4
C1-Si2-C4,106.3
C1-Si2-C5,114.1
C3-Si2-C4,111.1
C3-Si2-C5,111.4
C4-Si2-C5,107.5
Si2-C5-C6,111.8
Si2-C5-C15,113.6
Si2-C5-O22,108.6
C6-C5-C15,110.2
C6-C5-O22,101.4
C15-C5-O22,110.6
C5-C6-C7,114.3
C6-C7-O8,106.8

O=C(Nc1ccsc1)[C@@H]1CCCCSC1:

bond,length (Å)
O1=C2,1.219
C2-N3,1.366
N3-C4,1.401
C4:C5,1.426
C5:C6,1.363
C6:S7,1.707
S7:C8,1.712
C2-C9,1.521
C9-C10,1.539
C10-C11,1.534
C11-C12,1.529
C12-C13,1.521
C13-S14,1.810
S14-C15,1.804
C8:C4,1.370
C15-C9,1.528
N3-H16,1.004
C5-H17,1.080
C6-H18,1.076
C8-H19,1.073
C9-H20,1.093
C10-H21,1.092
C10-H22,1.091
C11-H23,1.092
C11-H24,1.091
C12-H25,1.094
C12-H26,1.093
C13-H27,1.090
C13-H28,1.092
C15-H29,1.089
C15-H30,1.090

angle,value (degrees)
O1-C2-N3,122.8
O1-C2-C9,122.6
N3-C2-C9,114.5
C2-N3-C4,126.3
N3-C4-C5,120.4
N3-C4-C8,126.8
C5-C4-C8,112.8
C4-C5-C6,112.2
C5-C6-S7,111.7
C6-S7-C8,92.5
S7-C8-C4,110.8
C2-C9-C10,108.9
C2-C9-C15,108.6
C10-C9-C15,114.4

N[C@@H](C[SiH3])c1ccc([N+](=O)[O-])cc1:

bond,length (Å)
N1-C2,1.463
C2-C3,1.532
C3-Si4,1.878
C2-C5,1.511
C5:C6,1.393
C6:C7,1.389
C7:C8,1.384
C8-N9,1.468
N9=O10,1.222
N9-O11,1.222
C8:C12,1.388
C12:C13,1.386
C13:C5,1.396
N1-H14,1.013
N1-H15,1.012
C2-H16,1.097
C3-H17,1.094
C3-H18,1.093
Si4-H19,1.476
Si4-H20,1.479
Si4-H21,1.475
C6-H22,1.082
C7-H23,1.078
C12-H24,1.078
C13-H25,1.081

angle,value (degrees)
N1-C2-C3,108.8
N1-C2-C5,109.5
C3-C2-C5,110.9
C2-C3-Si4,115.4
C2-C5-C6,120.3
C2-C5-C13,120.3
C6-C5-C13,119.3
C5-C6-C7,120.9
C6-C7-C8,118.3
C7-C8-N9,118.8
C7-C8-C12,122.3
N9-C8-C12,118.9
C8-N9-O10,117.6
C8-N9-O11,117.6